Enthalpies of isomers of C9H14O4 (calculated, isolated molecules, 298.15 K, from a machine-learned potential, ±1 kJ/mol)

isomer	ΔH relative to the lowest isomer listed (kJ/mol)
CC(=O)O[C@H]1C[C@H](C(C)C)C(=O)O1	0.0
CC(=O)O[C@H]1C[C@@H](C(C)C)C(=O)O1	4.5